Deprotonation enthalpies, computed (gas phase, 298.15 K, ±1.9 kJ/mol)

**CC(=O)N(C)CO**

ion formed	atom	deprotonation enthalpy (kJ/mol)
CC(=O)N(C)C[O-]	O	1510.0
[CH2-]C(=O)N(C)CO	C	1540.4

**COc1c[nH]c(N)n1**

ion formed	atom	deprotonation enthalpy (kJ/mol)
COc1c[n-]c(N)n1	N	1462.9
COc1c[nH]c([NH-])n1	N	1509.2